# Vibrations (calculated, gas phase, harmonic)

## C=Cc1ccc(O)nn1, C6H6N2O

Frequencies (harmonic, cm-1): 57, 148, 218, 308, 402, 404, 449, 492, 552, 564, 655, 675, 756, 801, 859, 860, 931, 995, 1028, 1040, 1053, 1123, 1202, 1209, 1280, 1313, 1330, 1430, 1457, 1494, 1624, 1641, 1684, 3157, 3188, 3206, 3224, 3248, 3767
Zero-point energy: 71.2 kcal/mol
Entropy at 298.15 K (vibrations below 60 cm^-1 counted as 60): 360.1 J/(mol K)
Rotational constants (GHz): 5.360, 1.054, 0.881

## C=C[C@@H](N/C=C/S(C)(=O)=O)c1ccc(OC)cc1, C13H17NO3S

Frequencies (harmonic, cm-1): 22, 27, 35, 55, 71, 83, 97, 125, 164, 173, 216, 226, 240, 260, 276, 297, 318, 346, 368, 389, 400, 424, 429, 456, 502, 514, 523, 544, 590, 639, 652, 680, 739, 755, 785, 795, 828, 841, 856, 882, 953, 955, 969, 976, 978, 986, 1003, 1015, 1029, 1061, 1083, 1128, 1162, 1167, 1183, 1190, 1207, 1213, 1251, 1279, 1288, 1300, 1316, 1321, 1336, 1340, 1350, 1366, 1374, 1453, 1461, 1462, 1463, 1480, 1507, 1517, 1518, 1554, 1632, 1663, 1679, 1693, 2994, 3022, 3059, 3091, 3145, 3155, 3161, 3164, 3169, 3174, 3186, 3189, 3207, 3219, 3219, 3242, 3636
Zero-point energy: 178.0 kcal/mol
Entropy at 298.15 K (vibrations below 60 cm^-1 counted as 60): 585.2 J/(mol K)
Rotational constants (GHz): 0.429, 0.239, 0.173

## CN(C)[C@@H]1CCC[C@@H](C(C)(C)C)C1, C12H25N

Frequencies (harmonic, cm-1): 30, 57, 75, 119, 189, 212, 232, 241, 254, 262, 273, 277, 323, 335, 355, 374, 386, 414, 441, 447, 476, 505, 522, 532, 660, 762, 802, 822, 870, 895, 916, 935, 944, 948, 956, 957, 1013, 1028, 1044, 1055, 1066, 1069, 1082, 1114, 1119, 1143, 1158, 1177, 1205, 1217, 1259, 1261, 1271, 1284, 1303, 1310, 1329, 1345, 1365, 1369, 1382, 1391, 1399, 1400, 1403, 1407, 1428, 1440, 1473, 1484, 1486, 1490, 1492, 1494, 1496, 1500, 1504, 1513, 1515, 1516, 1518, 1527, 1535, 2893, 2928, 2935, 3006, 3018, 3023, 3026, 3031, 3033, 3036, 3043, 3080, 3084, 3086, 3089, 3093, 3095, 3097, 3100, 3104, 3112, 3117, 3118, 3132, 3136
Zero-point energy: 223.9 kcal/mol
Entropy at 298.15 K (vibrations below 60 cm^-1 counted as 60): 492.2 J/(mol K)
Rotational constants (GHz): 1.264, 0.532, 0.449

## CSCC(=O)c1cccc(CN)c1, C10H13NOS

Frequencies (harmonic, cm-1): 28, 38, 50, 72, 126, 142, 155, 171, 197, 270, 274, 292, 381, 424, 433, 460, 494, 573, 586, 668, 702, 716, 739, 781, 826, 848, 876, 902, 928, 952, 984, 1005, 1008, 1012, 1017, 1063, 1074, 1116, 1159, 1179, 1184, 1222, 1240, 1286, 1324, 1340, 1347, 1364, 1426, 1464, 1468, 1473, 1490, 1512, 1522, 1633, 1651, 1661, 1725, 2993, 3048, 3055, 3079, 3140, 3146, 3151, 3170, 3195, 3213, 3216, 3507, 3599
Zero-point energy: 133.8 kcal/mol
Entropy at 298.15 K (vibrations below 60 cm^-1 counted as 60): 490.9 J/(mol K)
Rotational constants (GHz): 1.008, 0.470, 0.349